Calculated vibrations (isolated molecules, harmonic)

**C=C(C)/N=C/C=C\C1CC1, C9H13N**

Vibrational wavenumbers, cm⁻¹: 25, 55, 92, 111, 165, 181, 215, 268, 305, 376, 432, 476, 555, 566, 718, 740, 766, 779, 837, 863, 871, 908, 926, 945, 989, 1000, 1004, 1022, 1044, 1049, 1076, 1076, 1153, 1176, 1209, 1215, 1291, 1309, 1344, 1399, 1419, 1440, 1475, 1479, 1484, 1499, 1511, 1646, 1675, 1693, 3031, 3042, 3108, 3127, 3141, 3146, 3150, 3156, 3177, 3232, 3233, 3249, 3250
Zero-point energy: 124.2 kcal/mol
Entropy at 298.15 K (vibrations below 60 cm^-1 counted as 60): 431.4 J/(mol K)
Rotational constants (GHz): 2.524, 0.629, 0.557

**C=C(C)/N=C\C=C/C1CC1, C9H13N**

Vibrational wavenumbers, cm⁻¹: 28, 56, 62, 115, 165, 192, 220, 294, 314, 392, 415, 474, 570, 604, 668, 774, 783, 792, 831, 834, 862, 867, 915, 956, 964, 968, 1007, 1030, 1054, 1070, 1080, 1081, 1127, 1201, 1205, 1223, 1283, 1291, 1349, 1403, 1412, 1438, 1468, 1475, 1482, 1499, 1512, 1650, 1685, 1688, 3038, 3104, 3129, 3134, 3140, 3148, 3152, 3155, 3197, 3200, 3235, 3249, 3250
Zero-point energy: 124.3 kcal/mol
Entropy at 298.15 K (vibrations below 60 cm^-1 counted as 60): 432.3 J/(mol K)
Rotational constants (GHz): 4.162, 0.495, 0.483

**C=C(C)/N=C\C=C\C1CC1, C9H13N**

Vibrational wavenumbers, cm⁻¹: 34, 55, 88, 112, 168, 188, 194, 290, 343, 374, 421, 436, 506, 592, 644, 767, 786, 829, 836, 844, 861, 882, 924, 961, 967, 978, 1002, 1030, 1052, 1074, 1079, 1132, 1135, 1205, 1209, 1221, 1277, 1290, 1324, 1384, 1405, 1430, 1447, 1474, 1482, 1499, 1513, 1662, 1686, 1696, 3037, 3098, 3104, 3120, 3140, 3148, 3152, 3155, 3178, 3187, 3235, 3249, 3249
Zero-point energy: 124.1 kcal/mol
Entropy at 298.15 K (vibrations below 60 cm^-1 counted as 60): 432.1 J/(mol K)
Rotational constants (GHz): 3.564, 0.484, 0.477